## Enthalpies of isomers, computed (isolated molecules, 298.15 K)

### C9H17NO3 (±2 kJ/mol)

isomer,ΔH relative to the lowest isomer listed (kJ/mol)
CC(=O)NCOCOCC1CCC1,181.4
COC(=O)[C@@H]1CN(C(C)C)CCO1,135.8
CC(=O)CNC(=O)OCC(C)(C)C,0.0
CC(=O)O[C@@H]1CN(C(C)C)CCO1,96.1
COC(=O)N1CCO[C@@H](C(C)C)C1,66.6

### C6H9NO3 (±0.8 kJ/mol)

isomer,ΔH relative to the lowest isomer listed (kJ/mol)
C=C(C)CO/C=C/[N+](=O)[O-],0.0
C=C(C)CO/C=C\[N+](=O)[O-],16.0

### C12H14O2 (±1 kJ/mol)

isomer,ΔH relative to the lowest isomer listed (kJ/mol)
C=C(CO/C=C/CO)c1ccccc1,5.3
C=C(CO/C=C\CO)c1ccccc1,0.0

### C16H30N2 (±1.2 kJ/mol)

isomer,ΔH relative to the lowest isomer listed (kJ/mol)
C1CCN[C@@H]2CC[C@@H](CC[C@H]3CCCN3)[C@@H]2CC1,0.0
C1CCN[C@@H]2CC[C@@H](CC[C@@H]3CCCN3)[C@H]2CC1,21.6
C1CCN[C@@H]2CC[C@H](CC[C@@H]3CCCN3)[C@@H]2CC1,12.6
C1CCN[C@@H]2CC[C@@H](CC[C@@H]3CCCN3)[C@@H]2CC1,11.4

### C12H22N5O4PS (±1.4 kJ/mol)

isomer,ΔH relative to the lowest isomer listed (kJ/mol)
C[C@@H](CNN)/C(=N/OP(C)C)c1cccc([C@H](O)S(N)(=O)=O)n1,7.8
C[C@@H](CNN)/C(=N/OP(C)C)c1cccc([C@@H](O)S(N)(=O)=O)n1,8.2
C[C@@H](CNN)/C(=N\OP(C)C)c1cccc([C@@H](O)S(N)(=O)=O)n1,2.7
C[C@@H](CNN)/C(=N\OP(C)C)c1cccc([C@H](O)S(N)(=O)=O)n1,0.0

### C9H14O3S (±1 kJ/mol)

isomer,ΔH relative to the lowest isomer listed (kJ/mol)
COC(=O)[C@@H]1C=CCC[C@H]1[S@](C)=O,0.0
COC(=O)[C@@H]1C=CCC[C@H]1[S@@](C)=O,1.3
COC(=O)[C@@H]1C=CCC[C@@H]1[S@@](C)=O,5.8
COC(=O)[C@@H]1C=CCC[C@@H]1[S@](C)=O,7.9

### C15H22S (±1.1 kJ/mol)

isomer,ΔH relative to the lowest isomer listed (kJ/mol)
CC[C@@H]1C[C@H](Cc2ccccc2)CC[C@@H]1S,1.2
CC[C@@H]1C[C@@H](Cc2ccccc2)CC[C@@H]1S,7.0
CC[C@@H]1C[C@H](Cc2ccccc2)CC[C@H]1S,0.0
CC[C@@H]1C[C@@H](Cc2ccccc2)CC[C@H]1S,6.1

### C5H8O4 (±0.8 kJ/mol)

isomer,ΔH relative to the lowest isomer listed (kJ/mol)
CO[C@@H](O)/C=C/C(=O)O,0.0
CO[C@@H](O)/C=C\C(=O)O,3.5